Conformers of C#C[C@H]1CCC=C1OC(C)=O (calculated, gas phase, atoms numbered as in the SMILES, hydrogens last, ±0.004 eV)

conformer	shape	energy above the lowest (eV)
1	C6-C7-O8-C9 -129°; C7-O8-C9-C10 -173°	0.000
2	C6-C7-O8-C9 7°; C7-O8-C9-C10 -180°	0.031
3	C6-C7-O8-C9 90°; C7-O8-C9-C10 -5°	0.210
4	C6-C7-O8-C9 -102°; C7-O8-C9-C10 7°	0.282
5	C6-C7-O8-C9 -86°; C7-O8-C9-C10 0°	0.290